## Isomers (computed, gas phase, 298.15 K, from a machine-learned potential, ±0.3 kcal/mol)

### C6H9FO

isomer: enthalpy above the lowest of these (kcal/mol)
- FC[C@H]1O[C@@H]1C1CC1: 45.9
- C=CCC(=O)CCF: 14.7
- C=C[C@H]1CO[C@H](F)C1: 11.8
- O[C@H]1CCC=C1CF: 11.2
- CC(=O)/C(C)=C/CF: 9.9
- O=C[C@H]1CC[C@H](F)C1: 0.0

### C8H13ClF2N2O3

- COC(=O)[C@H]1CN[C@](Cl)(C(F)F)C[C@H](O)N1: 1.5
- COC(=O)[C@H]1CN[C@@](Cl)(C(F)F)C[C@H](O)N1: 0.6
- COC(=O)[C@H]1CN[C@@](Cl)(C(F)F)C[C@@H](O)N1: 0.4
- COC(=O)[C@H]1CN[C@](Cl)(C(F)F)C[C@@H](O)N1: 0.0

### C7H11F3OS2

- CC[C@@H]1CS[C@@H](OC(F)(F)F)SC1: 2.0
- CC[C@@H]1CS[C@H](OC(F)(F)F)SC1: 0.0